Computed isomers (isolated molecules, 298.15 K, machine-learned potential, ±0.3 kcal/mol):

C14H27N5O2SSi

isomer                                                 ΔH relative to the lowest isomer listed (kcal/mol)
CS[C@@H]1CC[C@](CCc2nnn[nH]2)(C(=O)OCN[Si](C)(C)C)C1   2.4
CS[C@@H]1CC[C@@](CCc2nnn[nH]2)(C(=O)OCN[Si](C)(C)C)C1  0.0

C10H19NO3

isomer                             ΔH relative to the lowest isomer listed (kcal/mol)
CO[C@@]1(O)C[C@H]2CCOCNC[C@@H]2C1  0.0
CO[C@@]1(O)C[C@H]2CCOCNC[C@H]2C1   2.7
CO[C@@]1(O)C[C@@H]2CCOCNC[C@H]2C1  0.2
CO[C@]1(O)C[C@H]2CCOCNC[C@H]2C1    3.4

C11H13F3N4O5S

isomer                                                          ΔH relative to the lowest isomer listed (kcal/mol)
Nc1ccnc(C(=O)C[C@@H]2N[C@H](S(N)(=O)=O)[C@@H](OC(F)(F)F)O2)c1   0.0
Nc1ccnc(C(=O)C[C@@H]2N[C@@H](S(N)(=O)=O)[C@H](OC(F)(F)F)O2)c1   1.3
Nc1ccnc(C(=O)C[C@@H]2N[C@@H](S(N)(=O)=O)[C@@H](OC(F)(F)F)O2)c1  4.5
Nc1ccnc(C(=O)C[C@@H]2N[C@H](S(N)(=O)=O)[C@H](OC(F)(F)F)O2)c1    2.7